## Computed electron affinities of radicals (gas phase, 298.15 K, ±0.6 kcal/mol)

radical	anion	electron affinity (kcal/mol)
C=CC=C[C](C=O)C(C)(C)C	C=CC=C[C-](C=O)C(C)(C)C	44.9
[O]C(n1nccc1N=Cc1c(Cl)ncc2nsnc12)C(F)(F)F	[O-]C(n1nccc1N=Cc1c(Cl)ncc2nsnc12)C(F)(F)F	80.8